Enthalpies of isomers (calculated, gas phase, 298.15 K)

C7H9N3O2 (±0.02 eV):

| isomer | relative enthalpy (eV) |
| --- | --- |
| O/N=C/OCCc1ccncn1 | 2.905 |
| CC(=O)Cc1c[nH]c(=O)nc1N | 0.000 |
| O=[N+]([O-])[C@H]1CCc2nc[nH]c2C1 | 3.090 |
| CC(C)c1ncc([N+](=O)[O-])cn1 | 3.577 |
| CN(C)c1ccncc1[N+](=O)[O-] | 4.215 |
| CNc1nccc(C(=O)OC)n1 | 0.632 |
| CC(=O)Nc1cc(C(C)=O)[nH]n1 | 0.580 |
| CN(C)c1ccc([N+](=O)[O-])cn1 | 3.740 |

C11H15N5O6 (±0.014 eV):

| isomer | relative enthalpy (eV) |
| --- | --- |
| O=C(Oc1nn[nH]n1)[C@]12C[C@@H]([N+](=O)[O-])[C@H](O)C[C@H]1CCCO2 | 0.149 |
| O=C(Oc1nn[nH]n1)[C@]12C[C@H]([N+](=O)[O-])[C@H](O)C[C@@H]1CCCO2 | 0.203 |
| O=C(Oc1nn[nH]n1)[C@]12C[C@H]([N+](=O)[O-])[C@@H](O)C[C@H]1CCCO2 | 0.004 |
| O=C(Oc1nn[nH]n1)[C@]12C[C@H]([N+](=O)[O-])[C@H](O)C[C@H]1CCCO2 | 0.000 |

C5H8N2O2 (±0.018 eV):

| isomer | relative enthalpy (eV) |
| --- | --- |
| O=[N+]([O-])C/N=C/C1CC1 | 5.051 |
| CC(=O)N/C=C\C(N)=O | 0.000 |
| C=CN[C@H](C=C)[N+](=O)[O-] | 4.803 |
| CC(=O)/C=N/CC(N)=O | 0.991 |
| CC(=O)N/C=N/CC=O | 1.177 |
| CC(=O)C/N=C/C(N)=O | 1.020 |
| C=C(C)C/N=C/[N+](=O)[O-] | 4.899 |
| C=CCN/C=C\[N+](=O)[O-] | 4.647 |

C5H10N2O3 (±0.02 eV):

| isomer | relative enthalpy (eV) |
| --- | --- |
| NCCOC(=O)CC(N)=O | 0.429 |
| NCC[C@H](C(N)=O)C(=O)O | 0.000 |
| CN(C)CC(=O)C[N+](=O)[O-] | 4.634 |
| CC(=O)[C@H](CN)C[N+](=O)[O-] | 3.896 |
| NC[C@H]1C[C@H]([N+](=O)[O-])CO1 | 4.231 |
| CC(C)(C[N+](=O)[O-])C(N)=O | 3.088 |
| CC(=O)NCNC(=O)CO | 0.393 |
| C[C@H]1CO[C@H](N[N+](=O)[O-])C1 | 4.586 |
| NCCN(C=O)CC(=O)O | 0.690 |
| NCCC(=O)NCC(=O)O | 0.241 |
| CCC(=O)N(C)C[N+](=O)[O-] | 3.620 |
| COC(=O)/C(CCN)=N/O | 2.863 |

C11H13N5O3S (±0.04 eV):

| isomer | relative enthalpy (eV) |
| --- | --- |
| CNc1cnnc2nc(C(=O)OC)c(C[C@H](O)S)nc12 | 0.424 |
| N[C@H]1C[C@@H](S(N)(=O)=O)c2ncc3cnnc(CO)c3c21 | 0.172 |
| N/C=C\c1nc(S(N)(=O)=O)n([C@H](O)c2ccccc2)n1 | 0.000 |

C12H9F3N2O3 (±0.013 eV):

| isomer | relative enthalpy (eV) |
| --- | --- |
| N/C(=C/c1ccno1)c1ccc(O)cc1OC(F)(F)F | 0.147 |
| N/C(=C\c1ccno1)c1ccc(O)cc1OC(F)(F)F | 0.000 |

C12H14FNO2 (±0.03 eV):

| isomer | relative enthalpy (eV) |
| --- | --- |
| CN(C)[C@H](O)/C=C/C(=O)c1ccc(F)cc1 | 1.068 |
| O=[N+]([O-])[C@@H]1CC[C@@H](c2ccc(F)cc2)CC1 | 2.143 |
| CN(C)CC(=O)/C=C(\O)c1ccc(F)cc1 | 0.491 |
| CN(C)/C(O)=C/C(=O)Cc1ccc(F)cc1 | 0.000 |
| O=[N+]([O-])c1ccc([C@@H]2CC[C@H](F)CC2)cc1 | 2.127 |
| CN(C[C@H]1CO1)C(=O)Cc1ccc(F)cc1 | 1.101 |

C7H9NO (±0.008 eV):

| isomer | relative enthalpy (eV) |
| --- | --- |
| C=C[C@H](C)O/C=C\C#N | 0.018 |
| C=C[C@H](C)O/C=C/C#N | 0.000 |